Conformers, calculated (gas phase, atoms numbered as in the SMILES, hydrogens last, ±0.1 kcal/mol)

CC(C)C[C@@](C)(S)c1ncc(OC(F)(F)F)cc1C(N)=O

| conformer | shape | energy above the lowest (kcal/mol) |
| --- | --- | --- |
| 1 | C1-C2-C4-C5 -96°; C2-C4-C5-C6 62°; C4-C5-S7-H34 -179°; C4-C5-C8-N9 138°; C10-C11-O12-C13 2° | 0.00 |
| 2 | C1-C2-C4-C5 -139°; C2-C4-C5-C6 -55°; C4-C5-S7-H34 34°; C4-C5-C8-N9 96°; C10-C11-O12-C13 92° | 0.83 |
| 3 | C1-C2-C4-C5 -135°; C2-C4-C5-C6 -53°; C4-C5-S7-H34 63°; C4-C5-C8-N9 -19°; C10-C11-O12-C13 3° | 1.64 |
| 4 | C1-C2-C4-C5 -63°; C2-C4-C5-C6 89°; C4-C5-S7-H34 -45°; C4-C5-C8-N9 114°; C10-C11-O12-C13 176° | 1.77 |
| 5 | C1-C2-C4-C5 -64°; C2-C4-C5-C6 -40°; C4-C5-S7-H34 64°; C4-C5-C8-N9 -23°; C10-C11-O12-C13 -1° | 2.66 |

CC(C)C[C@@](C)(c1nnc[nH]1)[C@@H](Sc1cnc(Br)[nH]1)C(=O)O

| conformer | shape | energy above the lowest (kcal/mol) |
| --- | --- | --- |
| 1 | C1-C2-C4-C5 70°; C2-C4-C5-C6 -82°; C4-C5-C7-N8 87°; C4-C5-C12-S13 56°; C5-C12-S13-C14 -178°; hydrogen bond N19-H···O21 2.13 Å; hydrogen bond O22-H···N8 1.89 Å | 0.00 |
| 2 | C1-C2-C4-C5 -62°; C2-C4-C5-C6 62°; C4-C5-C7-N8 70°; C4-C5-C12-S13 -167°; C5-C12-S13-C14 -134°; hydrogen bond N19-H···O21 1.98 Å; hydrogen bond O22-H···N8 1.67 Å | 0.30 |
| 3 | C1-C2-C4-C5 -98°; C2-C4-C5-C6 58°; C4-C5-C7-N8 70°; C4-C5-C12-S13 -176°; C5-C12-S13-C14 75°; hydrogen bond O22-H···N8 1.72 Å | 0.87 |
| 4 | C1-C2-C4-C5 98°; C2-C4-C5-C6 -53°; C4-C5-C7-N8 5°; C4-C5-C12-S13 -176°; C5-C12-S13-C14 -136°; hydrogen bond N19-H···O21 2.11 Å | 1.49 |
| 5 | C1-C2-C4-C5 65°; C2-C4-C5-C6 175°; C4-C5-C7-N8 -52°; C4-C5-C12-S13 43°; C5-C12-S13-C14 50°; hydrogen bond N11-H···O21 1.97 Å | 1.96 |